# Conformers of COC[C@H](N=O)OC, computed (gas phase, atoms numbered as in the SMILES, hydrogens last, ±0.4 kJ/mol)

conformer: shape | relative energy (kJ/mol)
- 1: C1-O2-C3-C4 -175°; O2-C3-C4-N5 -158°; C3-C4-N5-O6 -123°; C3-C4-O7-C8 -159° | 0.0
- 2: C1-O2-C3-C4 176°; O2-C3-C4-N5 -67°; C3-C4-N5-O6 111°; C3-C4-O7-C8 -174° | 0.5
- 3: C1-O2-C3-C4 -88°; O2-C3-C4-N5 -162°; C3-C4-N5-O6 -120°; C3-C4-O7-C8 -161° | 1.3
- 4: C1-O2-C3-C4 176°; O2-C3-C4-N5 -70°; C3-C4-N5-O6 -121°; C3-C4-O7-C8 -162° | 3.8
- 5: C1-O2-C3-C4 84°; O2-C3-C4-N5 -161°; C3-C4-N5-O6 -118°; C3-C4-O7-C8 -162° | 5.0